# Calculated geometry (isolated molecules, Å, at the energy minimum)

49
C17H26FN3O2
C -1.437 -2.485 -0.181
H 5.151 1.570 -2.428
O 5.218 -0.415 -0.788
C -1.093 2.363 1.392
C -1.299 1.474 -1.971
C 3.297 -1.551 1.040
N 2.322 -2.080 1.801
C 0.739 -1.311 0.172
C -3.166 -0.153 -1.699
F -1.664 -0.925 2.337
H -3.770 1.382 1.304
N 4.555 -1.661 1.516
C -1.422 0.115 0.210
H -3.144 -0.967 0.995
H -0.328 3.031 1.791
H 5.321 -1.379 0.929
H -0.877 -3.278 -0.676
H 5.229 0.051 -3.333
C -0.419 1.126 0.804
H 4.028 1.292 -3.789
C -2.060 1.962 2.500
H 0.130 0.633 1.609
H -3.663 0.545 2.839
C 4.566 0.831 -2.969
H 0.309 -2.374 2.006
H -3.750 0.424 -2.416
C -0.677 -1.162 -0.334
H -1.893 1.830 -2.813
H -1.621 2.924 0.617
H -3.868 -0.657 -1.035
C -2.213 0.785 -0.957
C 4.029 -0.337 -1.038
H -0.540 -0.993 -1.402
H -2.421 -2.441 -0.641
O 3.557 0.275 -2.121
H -1.491 1.531 3.326
C 2.970 -0.907 -0.175
H 4.687 -2.238 2.325
C 1.078 -1.956 1.371
H -1.568 -2.766 0.862
H -0.787 2.333 -1.543
H 0.322 1.396 0.053
H -2.623 -0.913 -2.262
H -2.832 1.568 -0.517
H -2.585 2.833 2.892
C -3.069 0.929 2.008
H -0.538 0.798 -2.362
N 1.704 -0.802 -0.585
C -2.395 -0.253 1.336
SMILES: COC(=O)c1nc([C@@H](C)[C@]2(C(C)C)CCCC[C@@H]2F)cnc1N

31
C9H13F2N5O2
C -0.106 -1.176 -4.072
N -0.147 -2.214 1.851
H -0.583 -0.359 -4.599
H 1.008 2.429 2.456
H -0.701 -0.734 3.175
H 0.426 -4.494 1.231
O 0.791 -2.809 -2.251
H -1.021 3.967 1.959
O -0.352 -0.929 -2.683
C 0.519 -3.933 0.305
C -0.222 2.456 0.848
H -1.511 3.978 0.402
H -0.129 2.242 -0.217
N 1.074 2.259 1.460
C -1.153 1.388 1.418
H -0.078 -4.396 -0.477
C 0.170 -1.846 -1.870
C -0.098 -1.547 -0.427
C -0.531 -0.972 2.135
H -0.535 -2.130 -4.368
H 1.551 -3.958 -0.038
F -1.262 1.572 2.769
N -0.498 -0.310 -0.139
C 0.084 -2.526 0.569
C -0.708 -0.023 1.138
N 2.072 3.144 0.959
H 2.467 2.712 0.136
H 0.963 -1.191 -4.268
N -0.718 3.808 1.006
F -2.401 1.576 0.911
H 1.630 4.016 0.679
SMILES: COC(=O)c1nc(C(F)(F)[C@@H](N)NN)cnc1C

33
C8H13N5O5S2
C -1.595 -0.929 -2.032
C 3.292 4.039 -0.375
C 1.714 2.607 -1.292
H -2.838 -0.822 -3.625
C -0.457 -0.156 -1.466
S -0.571 -2.381 3.189
H 3.937 3.989 -1.248
H -3.829 -2.000 1.829
H 1.904 -2.393 -0.167
N -2.986 -1.847 1.299
N 1.104 0.533 -0.085
H 1.405 -3.072 1.390
N -2.034 -0.413 -3.187
H 3.878 4.099 0.534
H 2.632 4.897 -0.468
O -2.210 0.455 0.646
H 0.021 -0.211 2.312
H 2.133 -1.454 1.310
H 0.469 -1.914 3.887
N -0.013 0.969 -1.994
S -2.225 -0.474 1.732
C 0.934 1.358 -1.111
C -0.534 -1.070 1.932
H -3.057 -1.969 0.294
H -0.574 -2.274 0.138
C 1.476 -2.160 0.806
N 0.213 -0.439 -0.331
O 1.615 3.316 -2.257
O -2.066 -1.922 -1.490
C 0.092 -1.555 0.609
H -1.630 0.443 -3.528
O -2.726 -0.086 3.007
O 2.525 2.835 -0.256
SMILES: COC(=O)c1nc(C(N)=O)n([C@@H](C)[C@H](S)S(N)(=O)=O)n1